## Calculated proton affinities (gas phase, 298.15 K, machine-learned potential, ±0.019 eV)

### CSCC(C)(C)Cl

| ion formed | atom | proton affinity (eV) |
| --- | --- | --- |
| C[SH+]CC(C)(C)Cl | S | 8.755 |

### CSCC(C)(C)F

| ion formed | atom | proton affinity (eV) |
| --- | --- | --- |
| C[SH+]CC(C)(C)F | S | 8.752 |

### CSCC(C)(C)N(C)C

| ion formed | atom | proton affinity (eV) |
| --- | --- | --- |
| CSCC(C)(C)[NH+](C)C | N | 10.319 |

### CSCC(C)(C)O

| ion formed | atom | proton affinity (eV) |
| --- | --- | --- |
| C[SH+]CC(C)(C)O | S | 8.952 |
| CSCC(C)(C)[OH2+] | O | 8.713 |